## Bonds broken and formed (calculated, gas phase, 298.15 K, bond dissociation enthalpies in kcal/mol, from a machine-learned potential, ±0.5 kcal/mol)

COc1cocc1F + methane, C -> dimethyl ether, COC + Fc1ccoc1: ΔH 4.2 kcal/mol
  broken: O-C in COc1cocc1F 104.5, C-H in methane, C 104.7
  formed: O-C in dimethyl ether, COC 83.5, C-H in Fc1ccoc1 121.5